Computed tautomers (gas phase, 298.15 K, machine-learned potential, ±0.4 kcal/mol)

| tautomer A | tautomer B | ΔH (A to B) (kcal/mol) | ΔG (A to B) (kcal/mol) |
| --- | --- | --- | --- |
| CC(=O)c1nc(O)cs1 | C=C(O)c1nc(O)cs1 | 10.1 | 10.8 |
| CC(=O)c1nc(O)cs1 | CC(=O)C1=NC(=O)CS1 | 3.5 | 3.1 |
| CC(=O)c1nc(O)cs1 | C=C(O)C1=NC(=O)CS1 | 9.0 | 9.5 |
| CC(=O)c1nc(S)cs1 | CC(=O)C1=NC(=S)CS1 | 11.9 | 12.5 |
| CC(=O)c1nc(S)cs1 | C=C(O)C1=NC(=S)CS1 | 17.5 | 18.8 |
| CC(=O)c1nc(S)cs1 | C=C(O)c1nc(S)cs1 | 9.7 | 10.3 |
| CC(=O)c1nccs1 | C=C(O)c1nccs1 | 9.5 | 10.4 |
| CC(C)c1csc(O)n1 | CC(C)c1csc(=O)[nH]1 | -7.6 | -7.6 |
| CC(C)c1nccs1 | CC(C)=C1NC=CS1 | 21.4 | 20.1 |
| CCc1csc(CC)n1 | CC=C1NC(CC)=CS1 | 21.8 | 21.1 |
| CCc1csc(N)n1 | CCc1csc(=N)[nH]1 | 8.5 | 8.5 |
| CCc1csc(O)n1 | CCc1csc(=O)[nH]1 | -7.9 | -7.9 |